Conformers, calculated (gas phase, atoms numbered as in the SMILES, hydrogens last, ±0.1 kcal/mol):

CC(=O)C[C@@H]1C(=O)NC(=O)[C@H]1CF:

| conformer | shape | ΔE (kcal/mol) |
| --- | --- | --- |
| 1 | C1-C2-C4-C5 -177°; C2-C4-C5-C6 57°; C9-C11-C12-F13 -179° | 0.00 |
| 2 | C1-C2-C4-C5 -160°; C2-C4-C5-C6 -150°; C9-C11-C12-F13 -163° | 2.41 |
| 3 | C1-C2-C4-C5 147°; C2-C4-C5-C6 -76°; C9-C11-C12-F13 -176° | 2.50 |
| 4 | C1-C2-C4-C5 80°; C2-C4-C5-C6 178°; C9-C11-C12-F13 177° | 3.16 |

CCC[C@@H](Br)C(F)(F)F:

| conformer | shape | ΔE (kcal/mol) |
| --- | --- | --- |
| 1 | C1-C2-C3-C4 179°; C2-C3-C4-Br5 69°; C3-C4-C6-F7 61° | 0.00 |
| 2 | C1-C2-C3-C4 173°; C2-C3-C4-Br5 -65°; C3-C4-C6-F7 170° | 1.05 |
| 3 | C1-C2-C3-C4 -56°; C2-C3-C4-Br5 174°; C3-C4-C6-F7 -52° | 1.69 |
| 4 | C1-C2-C3-C4 -64°; C2-C3-C4-Br5 89°; C3-C4-C6-F7 -179° | 2.42 |
| 5 | C1-C2-C3-C4 66°; C2-C3-C4-Br5 -78°; C3-C4-C6-F7 50° | 3.24 |

CP(C)c1ccnc(/C=C/c2ccccc2)c1:

| conformer | shape | ΔE (kcal/mol) |
| --- | --- | --- |
| 1 | C1-P2-C4-C5 115°; N7-C8-C9-C10 -1°; C9-C10-C11-C12 176° | 0.00 |
| 2 | C1-P2-C4-C5 -17°; N7-C8-C9-C10 2°; C9-C10-C11-C12 11° | 0.02 |
| 3 | C1-P2-C4-C5 53°; N7-C8-C9-C10 0°; C9-C10-C11-C12 6° | 0.49 |
| 4 | C1-P2-C4-C5 132°; N7-C8-C9-C10 4°; C9-C10-C11-C12 14° | 0.58 |
| 5 | C1-P2-C4-C5 167°; N7-C8-C9-C10 -178°; C9-C10-C11-C12 -177° | 0.88 |

C=C[C@@H]1CC[C@@H]1C#CC:

| conformer | shape | ΔE (kcal/mol) |
| --- | --- | --- |
| 1 | C1-C2-C3-C4 -124° | 0.00 |
| 2 | C1-C2-C3-C4 -125° | 0.00 |
| 3 | C1-C2-C3-C4 -130° | 0.35 |
| 4 | C1-C2-C3-C4 -15° | 0.62 |

CC(=O)c1ccc(-c2ccncc2)[nH]1:

| conformer | shape | ΔE (kcal/mol) |
| --- | --- | --- |
| 1 | C1-C2-C4-C5 2°; C6-C7-C8-C9 -161° | 0.00 |
| 2 | C1-C2-C4-C5 179°; C6-C7-C8-C9 -20° | 4.39 |

CC[C@@H](CC=O)NC(C)=O:

| conformer | shape | ΔE (kcal/mol) |
| --- | --- | --- |
| 1 | C1-C2-C3-C4 174°; C2-C3-C4-C5 68°; C3-C4-C5-O6 9°; C2-C3-N7-C8 106°; C3-N7-C8-C9 -175°; hydrogen bond N7-H···O6 2.24 Å | 0.00 |
| 2 | C1-C2-C3-C4 59°; C2-C3-C4-C5 64°; C3-C4-C5-O6 5°; C2-C3-N7-C8 156°; C3-N7-C8-C9 172° | 0.57 |
| 3 | C1-C2-C3-C4 61°; C2-C3-C4-C5 176°; C3-C4-C5-O6 -107°; C2-C3-N7-C8 150°; C3-N7-C8-C9 172° | 1.69 |
| 4 | C1-C2-C3-C4 -60°; C2-C3-C4-C5 -175°; C3-C4-C5-O6 -102°; C2-C3-N7-C8 77°; C3-N7-C8-C9 176° | 2.09 |
| 5 | C1-C2-C3-C4 171°; C2-C3-C4-C5 -71°; C3-C4-C5-O6 115°; C2-C3-N7-C8 160°; C3-N7-C8-C9 176° | 2.11 |